Conformers of CC(=O)O[C@@H]1CCC[C@@H](O)N1 (computed, isolated molecules, atoms numbered as in the SMILES, hydrogens last, ±0.004 eV)

conformer: shape | relative energy (eV)
- 1: C1-C2-O4-C5 -179°; C2-O4-C5-C6 -82°; C8-C9-O10-H23 -59°; O4 on C5 equatorial; O10 on C9 axial | 0.000
- 2: C1-C2-O4-C5 179°; C2-O4-C5-C6 -82°; C8-C9-O10-H23 46°; O4 on C5 equatorial; O10 on C9 axial | 0.010
- 3: C1-C2-O4-C5 -180°; C2-O4-C5-C6 -83°; C8-C9-O10-H23 178°; O4 on C5 axial; O10 on C9 equatorial | 0.012
- 4: C1-C2-O4-C5 -178°; C2-O4-C5-C6 -173°; C8-C9-O10-H23 -177° | 0.026
- 5: C1-C2-O4-C5 180°; C2-O4-C5-C6 -78°; C8-C9-O10-H23 58° | 0.119